## Calculated conformers (isolated molecules, atoms numbered as in the SMILES, hydrogens last, ±0.004 eV)

### O=C(c1cn(C(=O)Nc2ccccc2)c(Br)n1)c1nnno1

{"conformer": "1", "shape": "O1-C2-C3-C4 179°; C4-N5-C6-O7 -16°; N5-C6-N8-C9 178°; C6-N8-C9-C10 2°; O1-C2-C18-N19 174°", "energy_above_the_lowest_ev": 0.000}
{"conformer": "2", "shape": "O1-C2-C3-C4 10°; C4-N5-C6-O7 -12°; N5-C6-N8-C9 179°; C6-N8-C9-C10 0°; O1-C2-C18-N19 -132°", "energy_above_the_lowest_ev": 0.055}
{"conformer": "3", "shape": "O1-C2-C3-C4 11°; C4-N5-C6-O7 4°; N5-C6-N8-C9 -179°; C6-N8-C9-C10 178°; O1-C2-C18-N19 -134°", "energy_above_the_lowest_ev": 0.057}
{"conformer": "4", "shape": "O1-C2-C3-C4 -176°; C4-N5-C6-O7 138°; N5-C6-N8-C9 174°; C6-N8-C9-C10 -176°; O1-C2-C18-N19 -170°", "energy_above_the_lowest_ev": 0.084}

### CC(=O)CCSCCCl

{"conformer": "1", "shape": "C1-C2-C4-C5 161°; C2-C4-C5-S6 -91°; C4-C5-S6-C7 63°; C5-S6-C7-C8 72°; S6-C7-C8-Cl9 177°", "energy_above_the_lowest_ev": 0.000}
{"conformer": "2", "shape": "C1-C2-C4-C5 -180°; C2-C4-C5-S6 -179°; C4-C5-S6-C7 -173°; C5-S6-C7-C8 -74°; S6-C7-C8-Cl9 -179°", "energy_above_the_lowest_ev": 0.023}
{"conformer": "3", "shape": "C1-C2-C4-C5 -174°; C2-C4-C5-S6 -179°; C4-C5-S6-C7 77°; C5-S6-C7-C8 81°; S6-C7-C8-Cl9 -178°", "energy_above_the_lowest_ev": 0.027}
{"conformer": "4", "shape": "C1-C2-C4-C5 50°; C2-C4-C5-S6 55°; C4-C5-S6-C7 63°; C5-S6-C7-C8 -99°; S6-C7-C8-Cl9 -179°", "energy_above_the_lowest_ev": 0.036}
{"conformer": "5", "shape": "C1-C2-C4-C5 127°; C2-C4-C5-S6 -70°; C4-C5-S6-C7 126°; C5-S6-C7-C8 -73°; S6-C7-C8-Cl9 -63°", "energy_above_the_lowest_ev": 0.048}

### CCc1c(O)cnc2c(CC)nc([N+](=O)[O-])cc12

{"conformer": "1", "shape": "C1-C2-C3-C4 -93°; C3-C4-O5-H24 -179°; C8-C9-C10-C11 -83°; N12-C13-N14-O15 179°", "energy_above_the_lowest_ev": 0.000}
{"conformer": "2", "shape": "C1-C2-C3-C4 -92°; C3-C4-O5-H24 -178°; C8-C9-C10-C11 84°; N12-C13-N14-O15 0°", "energy_above_the_lowest_ev": 0.000}
{"conformer": "3", "shape": "C1-C2-C3-C4 93°; C3-C4-O5-H24 179°; C8-C9-C10-C11 180°; N12-C13-N14-O15 1°", "energy_above_the_lowest_ev": 0.006}
{"conformer": "4", "shape": "C1-C2-C3-C4 90°; C3-C4-O5-H24 -1°; C8-C9-C10-C11 -84°; N12-C13-N14-O15 5°", "energy_above_the_lowest_ev": 0.010}
{"conformer": "5", "shape": "C1-C2-C3-C4 -92°; C3-C4-O5-H24 1°; C8-C9-C10-C11 -179°; N12-C13-N14-O15 -1°", "energy_above_the_lowest_ev": 0.018}

### C=C[C@@H]1CCCC[C@@H]1C(=O)O

{"conformer": "1", "shape": "C1-C2-C3-C4 -118°; C7-C8-C9-O10 -9°; C8-C9-O11-H25 178°; C2 on C3 axial; C9 on C8 equatorial", "energy_above_the_lowest_ev": 0.000}
{"conformer": "2", "shape": "C1-C2-C3-C4 -121°; C7-C8-C9-O10 -106°; C8-C9-O11-H25 -178°; C2 on C3 equatorial; C9 on C8 axial", "energy_above_the_lowest_ev": 0.001}
{"conformer": "3", "shape": "C1-C2-C3-C4 -13°; C7-C8-C9-O10 -7°; C8-C9-O11-H25 180°; C2 on C3 axial; C9 on C8 equatorial", "energy_above_the_lowest_ev": 0.033}
{"conformer": "4", "shape": "C1-C2-C3-C4 140°; C7-C8-C9-O10 -80°; C8-C9-O11-H25 -177°; C2 on C3 equatorial; C9 on C8 axial", "energy_above_the_lowest_ev": 0.049}
{"conformer": "5", "shape": "C1-C2-C3-C4 -10°; C7-C8-C9-O10 -170°; C8-C9-O11-H25 178°; C2 on C3 axial; C9 on C8 equatorial", "energy_above_the_lowest_ev": 0.073}

### C=C[C@@H]1CCCC[C@H]1C(=O)O

{"conformer": "1", "shape": "C1-C2-C3-C4 -125°; C7-C8-C9-O10 67°; C8-C9-O11-H25 179°; C2 on C3 equatorial; C9 on C8 equatorial", "energy_above_the_lowest_ev": 0.000}
{"conformer": "2", "shape": "C1-C2-C3-C4 -121°; C7-C8-C9-O10 -111°; C8-C9-O11-H25 -180°; C2 on C3 equatorial; C9 on C8 equatorial", "energy_above_the_lowest_ev": 0.019}
{"conformer": "3", "shape": "C1-C2-C3-C4 113°; C7-C8-C9-O10 77°; C8-C9-O11-H25 177°; C2 on C3 equatorial; C9 on C8 equatorial", "energy_above_the_lowest_ev": 0.028}
{"conformer": "4", "shape": "C1-C2-C3-C4 113°; C7-C8-C9-O10 -103°; C8-C9-O11-H25 -179°; C2 on C3 equatorial; C9 on C8 equatorial", "energy_above_the_lowest_ev": 0.038}
{"conformer": "5", "shape": "C1-C2-C3-C4 15°; C7-C8-C9-O10 35°; C8-C9-O11-H25 -4°; C2 on C3 equatorial; C9 on C8 equatorial", "energy_above_the_lowest_ev": 0.229}

### NCNC(=O)[C@@H](N)CO

{"conformer": "1", "shape": "H10-N1-C2-N3 57°; N1-C2-N3-C4 69°; C2-N3-C4-O5 1°; N3-C4-C6-N7 31°; C4-C6-N7-H16 -163°", "energy_above_the_lowest_ev": 0.000}
{"conformer": "2", "shape": "H10-N1-C2-N3 168°; N1-C2-N3-C4 74°; C2-N3-C4-O5 6°; N3-C4-C6-N7 34°; C4-C6-N7-H16 79°; hydrogen bond O9-H···O5 2.29 Å", "energy_above_the_lowest_ev": 0.063}
{"conformer": "3", "shape": "H10-N1-C2-N3 78°; N1-C2-N3-C4 -146°; C2-N3-C4-O5 1°; N3-C4-C6-N7 -7°; C4-C6-N7-H16 -86°; hydrogen bond O9-H···O5 1.96 Å", "energy_above_the_lowest_ev": 0.143}